## Proton affinities (computed, gas phase, 298.15 K, machine-learned potential, ±0.5 kcal/mol)

### COC(=O)c1c[nH]c2cc(CO)ccc12

| ion formed | atom | proton affinity (kcal/mol) |
| --- | --- | --- |
| COC(=[OH+])c1c[nH]c2cc(CO)ccc12 | O | 213.1 |
| COC(=O)c1c[nH]c2cc(C[OH2+])ccc12 | O | 196.6 |

### O=C(NCc1ccccc1)NCC(F)(F)F

| ion formed | atom | proton affinity (kcal/mol) |
| --- | --- | --- |
| [OH+]=C(NCc1ccccc1)NCC(F)(F)F | O | 216.0 |

### c1scc2c1NCN2

| ion formed | atom | proton affinity (kcal/mol) |
| --- | --- | --- |
| c1scc2c1NC[NH2+]2 | N | 214.8 |

### Oc1nc2ccc(F)cc2[nH]1

| ion formed | atom | proton affinity (kcal/mol) |
| --- | --- | --- |
| Oc1[nH]c2cc(F)ccc2[nH+]1 | N | 218.9 |
| [OH2+]c1nc2ccc(F)cc2[nH]1 | O | 160.7 |

### CC(=O)Cc1cccc(P(=O)(O)O)c1

| ion formed | atom | proton affinity (kcal/mol) |
| --- | --- | --- |
| CC(=O)Cc1cccc(P(O)(O)=[OH+])c1 | O | 213.4 |
| CC(=[OH+])Cc1cccc(P(=O)(O)O)c1 | O | 203.0 |
| CC(=O)Cc1cccc(P(=O)(O)[OH2+])c1 | O | 190.6 |

### CSC1CC(N(C)C)CO1

| ion formed | atom | proton affinity (kcal/mol) |
| --- | --- | --- |
| CSC1CC([NH+](C)C)CO1 | N | 233.0 |
| C[SH+]C1CC(N(C)C)CO1 | S | 205.4 |
| CSC1CC(N(C)C)C[OH+]1 | O | 201.6 |

### FC(F)C1CNCSC1

| ion formed | atom | proton affinity (kcal/mol) |
| --- | --- | --- |
| FC(F)C1C[NH2+]CSC1 | N | 216.6 |
| FC(F)C1CNC[SH+]C1 | S | 200.5 |